Geometry, calculated (gas phase, Å, at the energy minimum)

O=C(O)COB(O)O, C2H5BO5

Rotational constants (GHz): 4.459, 1.201, 1.180

13
C2H5BO5
O -1.5828 -1.4881 1.7525
C -0.1498 0.2318 -1.1001
H 2.0133 2.5420 -0.7952
H 0.5398 -0.5312 -1.4641
O -1.1128 -0.2954 -0.2313
H -2.4252 -1.0422 1.6597
C 0.6659 1.3059 -0.4177
B -0.7025 -1.1201 0.7809
O 0.5696 -1.6092 0.7786
H -0.6587 0.6710 -1.9556
O 1.5141 1.8812 -1.2909
H 0.7417 -2.1571 1.5447
O 0.5874 1.6116 0.7385

c1cc2nc(C[C@H]3CCC[C@H]4SCCC[C@H]34)cnc2o1, C16H20N2OS

Rotational constants (GHz): 0.511, 0.204, 0.173

40
C16H20N2OS
N -1.0982 3.1926 2.2221
H 2.3669 1.6769 1.0904
H -0.7274 -2.4543 1.5447
H 0.7994 -3.0962 -3.0457
N -0.5519 2.1111 -0.3717
C 1.5432 -0.2227 0.5428
H -1.1663 -0.7943 -2.6366
H 0.2878 -0.2105 2.2918
O -3.1454 3.8405 1.2720
S -0.6761 -3.2904 -1.1699
H -3.0664 2.8110 -1.8700
H -0.9048 -3.1072 -3.4990
C -0.1835 -2.6898 -2.7976
C 0.0407 2.5609 1.9106
H 2.5398 -0.6034 0.2841
H 1.9596 1.5704 -0.6131
C -3.6820 3.6948 0.0185
C 0.5379 -0.9008 -0.4056
H 2.2913 -2.4890 1.9996
H 1.8396 -0.9102 -2.1146
C 1.2690 -0.5978 1.9985
C 0.3201 2.0212 0.6429
H 1.0657 -2.3459 3.2487
H -4.6644 4.1130 -0.1033
C 0.5561 -2.4156 -0.1683
C -1.6907 2.7355 -0.0724
C -0.1647 -1.1725 -2.8528
C -1.9261 3.2504 1.2096
H 0.7761 2.4789 2.6997
C 0.8278 -0.5644 -1.8691
H 0.3147 -3.8636 1.4038
C 1.2889 -2.1043 2.2087
C 1.6174 1.3091 0.3866
H 0.0934 -0.8545 -3.8660
H 2.0062 -0.1144 2.6449
H 0.8124 0.5160 -1.9973
H 1.5434 -2.8001 -0.4520
H -0.4696 -0.5442 -0.1614
C 0.2849 -2.7793 1.2863
C -2.8647 3.0429 -0.8399

c1cc2nc(C[C@H]3CCC[C@@H]4SCCC[C@@H]34)cnc2o1, C16H20N2OS

Rotational constants (GHz): 0.599, 0.197, 0.188

40
C16H20N2OS
O 0.0555 0.4349 4.8491
C -1.2742 -0.6843 -0.9705
C 1.1790 0.8525 1.0691
C -1.9781 1.4752 -3.0410
C 1.4931 0.0315 3.1415
H 0.4861 -1.6780 0.9483
N -0.4488 1.4163 2.7759
H 0.1429 1.8294 -2.9106
H 0.7900 -3.2105 0.1648
C 1.9870 -0.6401 4.3107
H -1.9269 0.8818 -3.9562
H 2.7258 0.9518 -0.3280
C 1.1970 -0.0991 -1.3744
C 1.6360 0.9800 -0.3566
C 0.5087 -2.1729 -0.0225
C -0.2545 -0.0249 -1.9014
H -1.6186 -2.5673 0.0149
H 2.5254 -1.5252 -0.4437
C -0.8768 -2.1203 -0.6489
C -3.1277 0.9731 -2.1834
C -0.6514 1.3970 -2.2961
N 1.9465 0.1236 1.8918
H -0.7264 2.0217 -1.4009
C 1.0864 -0.3602 5.2806
H -0.2647 -0.6302 -2.8176
H -2.1727 2.5108 -3.3300
H -1.3601 -0.1161 -0.0396
H 1.6403 -2.1422 -1.8312
C 1.5496 -1.5252 -0.9323
C 0.0142 1.4963 1.5222
H -3.2232 1.5773 -1.2784
H 1.8173 0.1222 -2.2495
H -0.8868 -2.6969 -1.5791
H -4.0753 1.0240 -2.7182
S -2.9237 -0.7601 -1.7251
H 1.3534 1.9625 -0.7357
H 1.0329 -0.6464 6.3149
H -0.5616 2.1067 0.8394
C 0.3108 0.6709 3.5387
H 2.8737 -1.2396 4.4088

NNC[P@](CC(N)=O)c1ccccc1, C9H14N3OP

Rotational constants (GHz): 1.016, 0.409, 0.363

28
C9H14N3OP
H -2.5654 0.6197 1.3620
H 3.5565 0.3837 3.5408
H 0.3258 -2.1312 -0.0888
N 2.3053 0.6467 2.0268
H -2.5478 -2.4709 -3.2348
N -1.9686 1.0935 0.7069
C -1.8143 -1.8854 -2.6992
H 1.6123 1.3087 2.3624
C -1.5417 -0.5769 -3.0892
C -1.1273 -2.4365 -1.6252
H -1.3240 -3.4557 -1.3228
C 0.2024 2.0430 0.1649
H -0.2856 2.4892 -0.7012
C -0.7922 1.5711 1.1905
H 0.7087 -0.6687 1.4961
H -0.3684 1.1761 -2.7348
N 2.7854 -0.1282 3.1358
C -0.1884 -1.6816 -0.9263
P 1.3315 0.6970 -0.4736
C -0.5921 0.1691 -2.4028
C 0.0846 -0.3627 -1.2966
C 1.6352 -0.2396 1.0899
H -2.0576 -0.1433 -3.9344
O -0.5481 1.6048 2.3880
H 0.8381 2.7960 0.6262
H 2.3166 -1.0576 0.8568
H -2.0443 0.8441 -0.2636
H 2.0634 -0.2046 3.8463

CP(C)COC(=S)C[S@](C)=O, C6H13O2PS2

Rotational constants (GHz): 1.006, 0.502, 0.403

24
C6H13O2PS2
S -0.5407 0.5162 -2.1720
O 0.7585 0.8261 -1.5313
O -0.4070 -1.1045 0.7849
C 2.1987 0.1145 1.7672
H 0.0811 1.6988 0.6788
H 2.9371 0.8993 1.9291
C -0.1643 -0.2416 -3.7565
S -2.8289 -0.0325 0.5416
H -0.9656 2.1477 2.0539
H 1.9787 0.0483 0.7022
H -1.4189 -0.6758 2.5496
H 2.6262 -0.8243 2.1184
C -1.4425 -0.7372 0.0466
C 0.0520 1.9120 1.7470
H 0.5598 -1.0393 -3.6042
H -0.0283 -1.7818 2.6496
H -1.0815 -0.6159 -4.2081
H 0.2648 0.5403 -4.3778
H -0.3571 -1.7641 -1.4978
H -2.0542 -1.3103 -1.9236
C -0.4006 -0.8581 2.2101
C -1.1476 -1.0209 -1.3975
H 0.6786 2.7821 1.9431
P 0.7015 0.5210 2.7466

O=C(CCC[C@H]1CCN1)O/N=C/n1c(O)nnc1F, C10H14FN5O3

Rotational constants (GHz): 0.619, 0.163, 0.139

33
C10H14FN5O3
N -0.4624 -2.5772 -2.6519
C -0.1929 -0.0827 -2.3734
C 0.0254 3.1026 3.7591
N -0.1178 1.7165 3.6916
O 0.6161 3.8100 2.8134
H 1.9152 -1.2323 -0.8337
H 3.1932 -0.2329 -1.5303
C 2.1288 -0.2740 -1.3020
C 1.3173 -0.0812 -2.5880
C -2.2189 -1.6899 -1.8880
H -0.4866 0.7427 -1.7165
H -2.3264 -3.5933 -3.1092
H -2.8104 -1.5728 -0.9849
N -0.4888 3.5706 4.8485
C -0.7746 1.4395 4.8679
C 0.2834 0.8408 2.7027
H -1.7767 -3.7853 -1.4273
C -0.7115 -1.3837 -1.8038
H -0.6790 0.0850 -3.3358
C 1.8446 0.8378 -0.3346
N 0.8740 1.3348 1.6889
H 0.3183 -3.1551 -2.3681
H 1.6211 0.8582 -3.0492
N -1.0119 2.4749 5.5710
H 0.0680 -0.2099 2.8549
H -2.6865 -1.1547 -2.7117
O 1.2062 0.3254 0.7856
H 1.5759 -0.8830 -3.2803
H 0.9119 3.2166 2.0997
C -1.7969 -3.1135 -2.2893
H -0.3585 -1.5251 -0.7747
O 2.0853 1.9951 -0.4794
F -1.0847 0.1961 5.1488